Heats of reaction (calculated, gas phase, 298.15 K, ±0.03 eV):

reaction,type,heat of reaction (eV)
COc1nc(F)cs1 + O[N+](=O)[O-] (nitric acid) = COc1nc(F)c([N+](=O)[O-])s1 + O (water),nitration of the aromatic ring with nitric acid,-0.971
COc1nc(F)cs1 + ClCl (chlorine) = COc1nc(F)c(Cl)s1 + Cl (hydrogen chloride),chlorination of the aromatic ring,-0.986
COc1nc(F)cs1 + ClCl (chlorine) = Fc1csc(OCCl)n1 + Cl (hydrogen chloride),chlorination of a saturated carbon,-1.206
COc1nc(N)cs1 + O[N+](=O)[O-] (nitric acid) = COc1nc(N)c([N+](=O)[O-])s1 + O (water),nitration of the aromatic ring with nitric acid,-1.485
COc1nc(N)cs1 + ClCl (chlorine) = COc1nc(N)c(Cl)s1 + Cl (hydrogen chloride),chlorination of the aromatic ring,-1.118
COc1nc(N)cs1 + ClCl (chlorine) = Nc1csc(OCCl)n1 + Cl (hydrogen chloride),chlorination of a saturated carbon,-1.240
COc1nc(O)cs1 + ClCl (chlorine) = COc1nc(O)c(Cl)s1 + Cl (hydrogen chloride),chlorination of the aromatic ring,-1.017
COc1nc(O)cs1 + O[N+](=O)[O-] (nitric acid) = COc1nc(O)c([N+](=O)[O-])s1 + O (water),nitration of the aromatic ring with nitric acid,-1.370
COc1nc(O)cs1 + ClCl (chlorine) = Oc1csc(OCCl)n1 + Cl (hydrogen chloride),chlorination of a saturated carbon,-1.224
COc1nccs1 + O[N+](=O)[O-] (nitric acid) = COc1ncc([N+](=O)[O-])s1 + O (water),nitration of the aromatic ring with nitric acid,-1.107
COc1nccs1 + ClCl (chlorine) = ClCOc1nccs1 + Cl (hydrogen chloride),chlorination of a saturated carbon,-1.228
COc1nccs1 + ClCl (chlorine) = COc1nc(Cl)cs1 + Cl (hydrogen chloride),chlorination of the aromatic ring,-1.209
COc1nccs1 + ClCl (chlorine) = COc1ncc(Cl)s1 + Cl (hydrogen chloride),chlorination of the aromatic ring,-1.060
COc1nccs1 + O[N+](=O)[O-] (nitric acid) = COc1nc([N+](=O)[O-])cs1 + O (water),nitration of the aromatic ring with nitric acid,-1.180
CS(=O)(=O)c1cscn1 + ClCl (chlorine) = O=S(=O)(CCl)c1cscn1 + Cl (hydrogen chloride),chlorination of a saturated carbon,-1.088
CS(=O)(=O)c1cscn1 + ClCl (chlorine) = CS(=O)(=O)c1csc(Cl)n1 + Cl (hydrogen chloride),chlorination of the aromatic ring,-1.121
CS(=O)(=O)c1cscn1 + O[N+](=O)[O-] (nitric acid) = CS(=O)(=O)c1csc([N+](=O)[O-])n1 + O (water),nitration of the aromatic ring with nitric acid,-1.018
CS(=O)(=O)c1cscn1 + ClCl (chlorine) = CS(=O)(=O)c1ncsc1Cl + Cl (hydrogen chloride),chlorination of the aromatic ring,-0.975
CS(=O)(=O)c1cscn1 + O[N+](=O)[O-] (nitric acid) = CS(=O)(=O)c1ncsc1[N+](=O)[O-] + O (water),nitration of the aromatic ring with nitric acid,-0.751
CSc1csc(C=O)n1 + C#N (hydrogen cyanide) = CSc1csc(C(O)C#N)n1,addition of hydrogen cyanide to the carbonyl group,-0.404
CSc1csc(C=O)n1 + C (methane) = C=O (formaldehyde) + CSc1csc(C)n1,exchange of groups with methane,0.414
CSc1csc(C=O)n1 + OO (hydrogen peroxide) = CSc1csc(C(=O)O)n1 + O (water),oxidation of the C(=O)-H group with hydrogen peroxide,-3.719
CSc1csc(C=O)n1 + OO (hydrogen peroxide) = CS(=O)c1csc(C=O)n1 + O (water),oxidation of the sulfur atom with hydrogen peroxide,-2.150
CSc1csc(C=O)n1 + ClCl (chlorine) = O=Cc1nc(SCCl)cs1 + Cl (hydrogen chloride),chlorination of a saturated carbon,-1.155
CSc1csc(C=O)n1 + O (water) = CSc1csc(C(O)O)n1,hydration of the carbonyl group,-0.200
CSc1csc(C=O)n1 + ClCl (chlorine) = CSc1nc(C=O)sc1Cl + Cl (hydrogen chloride),chlorination of the aromatic ring,-1.078
CSc1csc(C=O)n1 + [H][H] (hydrogen) = CSc1csc(CO)n1,hydrogenation of the C=O bond,-0.728
CSc1csc(Cl)n1 + O[N+](=O)[O-] (nitric acid) = CSc1nc(Cl)sc1[N+](=O)[O-] + O (water),nitration of the aromatic ring with nitric acid,-1.119
CSc1csc(Cl)n1 + ClCl (chlorine) = ClCSc1csc(Cl)n1 + Cl (hydrogen chloride),chlorination of a saturated carbon,-1.177
CSc1csc(Cl)n1 + OO (hydrogen peroxide) = CS(=O)c1csc(Cl)n1 + O (water),oxidation of the sulfur atom with hydrogen peroxide,-2.182
CSc1csc(Cl)n1 + ClCl (chlorine) = CSc1nc(Cl)sc1Cl + Cl (hydrogen chloride),chlorination of the aromatic ring,-1.069
CSc1csc(N)n1 + O[N+](=O)[O-] (nitric acid) = CSc1nc(N)sc1[N+](=O)[O-] + O (water),nitration of the aromatic ring with nitric acid,-1.238
CSc1csc(N)n1 + ClCl (chlorine) = CSc1nc(N)sc1Cl + Cl (hydrogen chloride),chlorination of the aromatic ring,-1.060
CSc1csc(N)n1 + OO (hydrogen peroxide) = CS(=O)c1csc(N)n1 + O (water),oxidation of the sulfur atom with hydrogen peroxide,-2.203
CSc1csc(N)n1 + ClCl (chlorine) = Nc1nc(SCCl)cs1 + Cl (hydrogen chloride),chlorination of a saturated carbon,-1.194
CSc1csc(SC)n1 + ClCl (chlorine) = CSc1nc(SC)c(Cl)s1 + Cl (hydrogen chloride),chlorination of the aromatic ring,-1.060
CSc1csc(SC)n1 + ClCl (chlorine) = CSc1csc(SCCl)n1 + Cl (hydrogen chloride),chlorination of a saturated carbon,-1.107
CSc1csc(SC)n1 + ClCl (chlorine) = CSc1nc(SCCl)cs1 + Cl (hydrogen chloride),chlorination of a saturated carbon,-1.182
CSc1csc(SC)n1 + OO (hydrogen peroxide) = CSc1nc(S(C)=O)cs1 + O (water),oxidation of the sulfur atom with hydrogen peroxide,-2.184
CSc1csc(SC)n1 + O[N+](=O)[O-] (nitric acid) = CSc1nc(SC)c([N+](=O)[O-])s1 + O (water),nitration of the aromatic ring with nitric acid,-1.164
CSc1csc(SC)n1 + OO (hydrogen peroxide) = CSc1csc(S(C)=O)n1 + O (water),oxidation of the sulfur atom with hydrogen peroxide,-2.064
CSc1cscn1 + ClCl (chlorine) = CSc1ncsc1Cl + Cl (hydrogen chloride),chlorination of the aromatic ring,-1.067
CSc1cscn1 + ClCl (chlorine) = ClCSc1cscn1 + Cl (hydrogen chloride),chlorination of a saturated carbon,-1.182
CSc1cscn1 + ClCl (chlorine) = CSc1csc(Cl)n1 + Cl (hydrogen chloride),chlorination of the aromatic ring,-1.153
CSc1cscn1 + O[N+](=O)[O-] (nitric acid) = CSc1csc([N+](=O)[O-])n1 + O (water),nitration of the aromatic ring with nitric acid,-1.029
CSc1cscn1 + O[N+](=O)[O-] (nitric acid) = CSc1ncsc1[N+](=O)[O-] + O (water),nitration of the aromatic ring with nitric acid,-1.117
CSc1cscn1 + OO (hydrogen peroxide) = CS(=O)c1cscn1 + O (water),oxidation of the sulfur atom with hydrogen peroxide,-2.189
CSc1nc(Br)cs1 + OO (hydrogen peroxide) = CS(=O)c1nc(Br)cs1 + O (water),oxidation of the sulfur atom with hydrogen peroxide,-2.051
CSc1nc(Br)cs1 + ClCl (chlorine) = ClCSc1nc(Br)cs1 + Cl (hydrogen chloride),chlorination of a saturated carbon,-1.080
CSc1nc(Br)cs1 + ClCl (chlorine) = CSc1nc(Br)c(Cl)s1 + Cl (hydrogen chloride),chlorination of the aromatic ring,-1.034
CSc1nc(Br)cs1 + Cl (hydrogen chloride) = CSc1nc(Cl)cs1 + Br (hydrogen bromide),exchange of bromine for chlorine,0.044
CSc1nc(Br)cs1 + O[N+](=O)[O-] (nitric acid) = CSc1nc(Br)c([N+](=O)[O-])s1 + O (water),nitration of the aromatic ring with nitric acid,-0.929